# Enthalpies of homolysis (computed, isolated molecules, 298.15 K, ±0.02 eV)

## CS(=O)(=O)C1C=CC2=CC=CC21

{"bond": "C-S", "radicals_formed": "C[S](=O)=O + [CH]1C=CC2=CC=CC12", "enthalpy_of_homolysis_ev": 2.363}
{"bond": "C-S", "radicals_formed": "[CH3] + O=[S](=O)C1C=CC2=CC=CC21", "enthalpy_of_homolysis_ev": 3.143}
{"bond": "C-H", "radicals_formed": "CS(=O)(=O)C1C=CC2=CC=C[C]21 + [H]", "enthalpy_of_homolysis_ev": 3.195}
{"bond": "C-H", "radicals_formed": "CS(=O)(=O)[C]1C=CC2=CC=CC12 + [H]", "enthalpy_of_homolysis_ev": 3.552}
{"bond": "C-H", "radicals_formed": "[CH2]S(=O)(=O)C1C=CC2=CC=CC21 + [H]", "enthalpy_of_homolysis_ev": 4.545}
{"bond": "C-H", "radicals_formed": "CS(=O)(=O)C1C=[C]C2=CC=CC21 + [H]", "enthalpy_of_homolysis_ev": 4.991}
{"bond": "C-H", "radicals_formed": "CS(=O)(=O)C1C=CC2=C[C]=CC21 + [H]", "enthalpy_of_homolysis_ev": 5.000}
{"bond": "C-H", "radicals_formed": "CS(=O)(=O)C1C=CC2=[C]C=CC21 + [H]", "enthalpy_of_homolysis_ev": 5.017}
{"bond": "C-H", "radicals_formed": "CS(=O)(=O)C1[C]=CC2=CC=CC21 + [H]", "enthalpy_of_homolysis_ev": 5.037}
{"bond": "C-H", "radicals_formed": "CS(=O)(=O)C1C=CC2=CC=[C]C21 + [H]", "enthalpy_of_homolysis_ev": 5.079}

## NNc1nncnc1S

{"bond": "N-N", "radicals_formed": "[NH2] + [NH]c1nncnc1S", "enthalpy_of_homolysis_ev": 2.498}
{"bond": "N-H", "radicals_formed": "N[N]c1nncnc1S + [H]", "enthalpy_of_homolysis_ev": 3.178}
{"bond": "C-S", "radicals_formed": "NNc1[c]ncnn1 + [SH]", "enthalpy_of_homolysis_ev": 3.576}
{"bond": "N-H", "radicals_formed": "[NH]Nc1nncnc1S + [H]", "enthalpy_of_homolysis_ev": 3.605}
{"bond": "S-H", "radicals_formed": "NNc1nncnc1[S] + [H]", "enthalpy_of_homolysis_ev": 3.634}
{"bond": "C-N", "radicals_formed": "[NH]N + Sc1[c]nncn1", "enthalpy_of_homolysis_ev": 3.774}
{"bond": "C-H", "radicals_formed": "NNc1nn[c]nc1S + [H]", "enthalpy_of_homolysis_ev": 4.836}

## Cc1cccc(C2CC2)c1Cl

{"bond": "C-H", "radicals_formed": "[CH2]c1cccc(C2CC2)c1Cl + [H]", "enthalpy_of_homolysis_ev": 3.918}
{"bond": "C-Cl", "radicals_formed": "Cc1[c]c(C2CC2)ccc1 + [Cl]", "enthalpy_of_homolysis_ev": 4.187}
{"bond": "C-H", "radicals_formed": "Cc1cccc([C]2CC2)c1Cl + [H]", "enthalpy_of_homolysis_ev": 4.225}
{"bond": "C-C", "radicals_formed": "[CH3] + Clc1[c]cccc1C1CC1", "enthalpy_of_homolysis_ev": 4.569}
{"bond": "C-H", "radicals_formed": "Cc1cccc(C2[CH]C2)c1Cl + [H]", "enthalpy_of_homolysis_ev": 4.715}
{"bond": "C-H", "radicals_formed": "Cc1cc[c]c(C2CC2)c1Cl + [H]", "enthalpy_of_homolysis_ev": 4.872}
{"bond": "C-H", "radicals_formed": "Cc1[c]ccc(C2CC2)c1Cl + [H]", "enthalpy_of_homolysis_ev": 4.892}
{"bond": "C-H", "radicals_formed": "Cc1c[c]cc(C2CC2)c1Cl + [H]", "enthalpy_of_homolysis_ev": 4.898}
{"bond": "C-C", "radicals_formed": "Cc1ccc[c]c1Cl + [CH]1CC1", "enthalpy_of_homolysis_ev": 4.922}

## CN(C)C1C(=O)NC(=O)C1C(N)=O

{"bond": "C-N", "radicals_formed": "C[N]C + NC(=O)C1[CH]C(=O)NC1=O", "enthalpy_of_homolysis_ev": 3.213}
{"bond": "C-N", "radicals_formed": "[CH3] + C[N]C1C(=O)NC(=O)C1C(N)=O", "enthalpy_of_homolysis_ev": 3.356}
{"bond": "C-H", "radicals_formed": "CN(C)[C]1C(=O)NC(=O)C1C(N)=O + [H]", "enthalpy_of_homolysis_ev": 3.403}
{"bond": "C-C", "radicals_formed": "CN(C)C1[CH]C(=O)NC1=O + N[C]=O", "enthalpy_of_homolysis_ev": 3.643}
{"bond": "C-H", "radicals_formed": "CN(C)C1[C](C(N)=O)C(=O)NC1=O + [H]", "enthalpy_of_homolysis_ev": 4.009}
{"bond": "C-H", "radicals_formed": "[CH2]N(C)C1C(=O)NC(=O)C1C(N)=O + [H]", "enthalpy_of_homolysis_ev": 4.024}
{"bond": "N-H", "radicals_formed": "CN(C)C1C(=O)[N]C(=O)C1C(N)=O + [H]", "enthalpy_of_homolysis_ev": 4.484}
{"bond": "C-N", "radicals_formed": "CN(C)C1C(=O)NC(=O)C1[C]=O + [NH2]", "enthalpy_of_homolysis_ev": 4.530}
{"bond": "N-H", "radicals_formed": "CN(C)C1C(=O)NC(=O)C1C([NH])=O + [H]", "enthalpy_of_homolysis_ev": 4.976}

## CC(=O)NCC=Cc1cccc(C(C)(C)C)c1

{"bond": "C-H", "radicals_formed": "CC(=O)N[CH]C=Cc1cccc(C(C)(C)C)c1 + [H]", "enthalpy_of_homolysis_ev": 3.283}
{"bond": "C-C", "radicals_formed": "C[C](C)c1cccc(C=CCNC(C)=O)c1 + [CH3]", "enthalpy_of_homolysis_ev": 3.299}
{"bond": "C-N", "radicals_formed": "CC([NH])=O + [CH2]C=Cc1cccc(C(C)(C)C)c1", "enthalpy_of_homolysis_ev": 3.314}
{"bond": "C-C", "radicals_formed": "[CH3] + CC(C)(C)c1cccc(C=CCN[C]=O)c1", "enthalpy_of_homolysis_ev": 3.820}
{"bond": "C-C", "radicals_formed": "[CH2]NC(C)=O + [CH]=Cc1cccc(C(C)(C)C)c1", "enthalpy_of_homolysis_ev": 4.144}
{"bond": "C-N", "radicals_formed": "C[C]=O + CC(C)(C)c1cccc(C=CC[NH])c1", "enthalpy_of_homolysis_ev": 4.199}
{"bond": "C-C", "radicals_formed": "CC(=O)NCC=Cc1c[c]ccc1 + C[C](C)C", "enthalpy_of_homolysis_ev": 4.271}
{"bond": "C-H", "radicals_formed": "[CH2]C(=O)NCC=Cc1cccc(C(C)(C)C)c1 + [H]", "enthalpy_of_homolysis_ev": 4.277}
{"bond": "C-H", "radicals_formed": "CC(=O)NCC=[C]c1cccc(C(C)(C)C)c1 + [H]", "enthalpy_of_homolysis_ev": 4.369}
{"bond": "C-H", "radicals_formed": "[CH2]C(C)(C)c1cccc(C=CCNC(C)=O)c1 + [H]", "enthalpy_of_homolysis_ev": 4.445}
{"bond": "N-H", "radicals_formed": "CC(=O)[N]CC=Cc1cccc(C(C)(C)C)c1 + [H]", "enthalpy_of_homolysis_ev": 4.680}
{"bond": "C-H", "radicals_formed": "CC(=O)NC[C]=Cc1cccc(C(C)(C)C)c1 + [H]", "enthalpy_of_homolysis_ev": 4.705}
{"bond": "C-H", "radicals_formed": "CC(=O)NCC=Cc1[c]c(C(C)(C)C)ccc1 + [H]", "enthalpy_of_homolysis_ev": 4.804}
{"bond": "C-H", "radicals_formed": "CC(=O)NCC=Cc1cc[c]c(C(C)(C)C)c1 + [H]", "enthalpy_of_homolysis_ev": 4.836}
{"bond": "C-H", "radicals_formed": "CC(=O)NCC=Cc1c[c]cc(C(C)(C)C)c1 + [H]", "enthalpy_of_homolysis_ev": 4.865}
{"bond": "C-H", "radicals_formed": "CC(=O)NCC=Cc1[c]ccc(C(C)(C)C)c1 + [H]", "enthalpy_of_homolysis_ev": 4.885}
{"bond": "C-C", "radicals_formed": "[CH]=CCNC(C)=O + CC(C)(C)c1c[c]ccc1", "enthalpy_of_homolysis_ev": 5.060}